Electron affinities of radicals (computed, gas phase, 298.15 K, from a machine-learned potential, ±3 kJ/mol)

radical	anion	electron affinity (kJ/mol)
[C]#CCC(CN)c1ccc(C(F)(F)F)cc1	[C-]#CCC(CN)c1ccc(C(F)(F)F)cc1	330.4
C#CCC(C[NH])c1ccc(C(F)(F)F)cc1	C#CCC(C[NH-])c1ccc(C(F)(F)F)cc1	141.6
O=[N+]([O-])c1noc([S])n1	O=[N+]([O-])c1noc([S-])n1	395.8